# Calculated enthalpies of homolysis (isolated molecules, 298.15 K, some bonds left out, from a machine-learned potential, ±0.5 kcal/mol)

## FC(F)(F)c1cnn[nH]1

| bond | radicals formed | enthalpy of homolysis (kcal/mol) |
| --- | --- | --- |
| C-H | FC(F)(F)c1[c]nn[nH]1 + [H] | 120.7 |
| C-F | [F] + F[C](F)c1cnn[nH]1 | 119.3 |
| N-H | FC(F)(F)C1=CN=N[N]1 + [H] | 117.9 |
| C-C | F[C](F)F + [c]1cnn[nH]1 | 114.4 |

## CS(=O)(=O)CC(O)c1ccc(F)cc1

| bond | radicals formed | enthalpy of homolysis (kcal/mol) |
| --- | --- | --- |
| C-F | CS(=O)(=O)CC(O)c1cc[c]cc1 + [F] | 126.7 |
| C-H | CS(=O)(=O)CC(O)c1c[c]c(F)cc1 + [H] | 115.4 |
| C-H | CS(=O)(=O)CC(O)c1[c]cc(F)cc1 + [H] | 112.5 |
| O-H | CS(=O)(=O)CC([O])c1ccc(F)cc1 + [H] | 109.2 |
| C-H | [CH2]S(=O)(=O)CC(O)c1ccc(F)cc1 + [H] | 104.7 |
| C-H | CS(=O)(=O)[CH]C(O)c1ccc(F)cc1 + [H] | 102.1 |
| C-C | CS(=O)(=O)C[CH]O + Fc1cc[c]cc1 | 97.1 |
| C-O | CS(=O)(=O)C[CH]c1ccc(F)cc1 + [OH] | 84.4 |
| C-H | CS(=O)(=O)C[C](O)c1ccc(F)cc1 + [H] | 81.4 |
| C-C | [CH2]S(C)(=O)=O + O[CH]c1ccc(F)cc1 | 79.9 |
| C-S | C[S](=O)=O + [CH2]C(O)c1ccc(F)cc1 | 74.8 |
| C-S | [CH3] + O=[S](=O)CC(O)c1ccc(F)cc1 | 72.4 |

## CC(NC1OCCCC1N(C)C)c1ncc([N+](=O)[O-])cc1[N+](=O)[O-]

| bond | radicals formed | enthalpy of homolysis (kcal/mol) |
| --- | --- | --- |
| C-H | CC(NC1OCCCC1N(C)C)c1ncc([N+](=O)[O-])[c]c1[N+](=O)[O-] + [H] | 117.9 |
| C-H | CC(NC1OCCCC1N(C)C)c1n[c]c([N+](=O)[O-])cc1[N+](=O)[O-] + [H] | 109.5 |
| C-H | [CH2]C(NC1OCCCC1N(C)C)c1ncc([N+](=O)[O-])cc1[N+](=O)[O-] + [H] | 102.3 |
| N-H | CC([N]C1OCCCC1N(C)C)c1ncc([N+](=O)[O-])cc1[N+](=O)[O-] + [H] | 100.7 |
| C-H | CC(NC1OC[CH]CC1N(C)C)c1ncc([N+](=O)[O-])cc1[N+](=O)[O-] + [H] | 100.3 |
| C-H | CC(NC1OCC[CH]C1N(C)C)c1ncc([N+](=O)[O-])cc1[N+](=O)[O-] + [H] | 99.2 |
| C-H | CC(NC1O[CH]CCC1N(C)C)c1ncc([N+](=O)[O-])cc1[N+](=O)[O-] + [H] | 96.6 |
| C-C | C[CH]NC1OCCCC1N(C)C + O=[N+]([O-])c1[c]ncc([N+](=O)[O-])c1 | 94.7 |
| C-H | [CH2]N(C)C1CCCOC1NC(C)c1ncc([N+](=O)[O-])cc1[N+](=O)[O-] + [H] | 92.6 |
| C-H | CC(N[C]1OCCCC1N(C)C)c1ncc([N+](=O)[O-])cc1[N+](=O)[O-] + [H] | 91.8 |
| C-H | CC(NC1OCCC[C]1N(C)C)c1ncc([N+](=O)[O-])cc1[N+](=O)[O-] + [H] | 91.8 |
| C-N | CC([NH])c1ncc([N+](=O)[O-])cc1[N+](=O)[O-] + CN(C)C1[CH]OCCC1 | 87.5 |
| C-N | CC(NC1[CH]CCCO1)c1ncc([N+](=O)[O-])cc1[N+](=O)[O-] + C[N]C | 79.1 |
| C-N | C[N]C1CCCOC1NC(C)c1ncc([N+](=O)[O-])cc1[N+](=O)[O-] + [CH3] | 76.8 |
| C-H | C[C](NC1OCCCC1N(C)C)c1ncc([N+](=O)[O-])cc1[N+](=O)[O-] + [H] | 73.2 |
| C-N | C[CH]c1ncc([N+](=O)[O-])cc1[N+](=O)[O-] + CN(C)C1CCCOC1[NH] | 72.6 |
| C-C | [CH3] + CN(C)C1CCCOC1N[CH]c1ncc([N+](=O)[O-])cc1[N+](=O)[O-] | 62.4 |

## COCOC(=O)CON=O

| bond | radicals formed | enthalpy of homolysis (kcal/mol) |
| --- | --- | --- |
| C-H | CO[CH]OC(=O)CON=O + [H] | 98.2 |
| C-H | [CH2]OCOC(=O)CON=O + [H] | 98.0 |
| C-O | COC[O] + O=[C]CON=O | 96.3 |
| C-O | [CH2]OC + [O]C(=O)CON=O | 91.2 |
| C-O | C[O] + [CH2]OC(=O)CON=O | 88.9 |
| C-C | COCO[C]=O + [CH2]ON=O | 86.5 |
| C-O | [CH3] + [O]COC(=O)CON=O | 82.7 |
| C-O | [CH2]C(=O)OCOC + [O]N=O | 52.8 |
| N-O | COCOC(=O)C[O] + [N]=O | 41.7 |